Computed enthalpies of homolysis (isolated molecules, 298.15 K, ±2 kJ/mol)

CCC(C)CC(=O)OC

bond: radicals formed, enthalpy of homolysis (kJ/mol)
C-C: [CH3] + [CH2]C(C)CC(=O)OC, 373
C-C: [CH2]C + C[CH]CC(=O)OC, 365
C-C: CC[CH]CC(=O)OC + [CH3], 370
C-C: C[CH]CC + [CH2]C(=O)OC, 353
C-C: [CH2]C(C)CC + CO[C]=O, 394
C-O: CCC(C)C[C]=O + C[O], 419
C-O: CCC(C)CC([O])=O + [CH3], 365
C-H: [CH2]CC(C)CC(=O)OC + [H], 422
C-H: C[CH]C(C)CC(=O)OC + [H], 413
C-H: CC[C](C)CC(=O)OC + [H], 407
C-H: [CH2]C(CC)CC(=O)OC + [H], 425
C-H: CCC(C)[CH]C(=O)OC + [H], 393
C-H: [CH2]OC(=O)CC(C)CC + [H], 415

NCCOC(F)(F)F

C-N: [NH2] + [CH2]COC(F)(F)F, 366
C-C: [CH2]N + [CH2]OC(F)(F)F, 354
C-O: [CH2]CN + [O]C(F)(F)F, 420
C-O: NCC[O] + F[C](F)F, 441
C-F: NCCO[C](F)F + [F], 537
N-H: [NH]CCOC(F)(F)F + [H], 423
C-H: N[CH]COC(F)(F)F + [H], 384
C-H: NC[CH]OC(F)(F)F + [H], 416